Isomers, calculated (isolated molecules, 298.15 K):

**C15H26N4O4S (±0.3 kcal/mol)**

isomer,relative enthalpy (kcal/mol)
NC[C@@]1(C(=O)N[C@@H]2CCCNC2)NC[C@H](C(=O)O)CSC[C@H]1C=O,0.0
NC[C@@]1(C(=O)N[C@@H]2CCCNC2)NC[C@@H](C(=O)O)CSC[C@@H]1C=O,0.9
NC[C@@]1(C(=O)N[C@@H]2CCCNC2)NC[C@@H](C(=O)O)CSC[C@H]1C=O,3.0
NC[C@@]1(C(=O)N[C@H]2CCCNC2)NC[C@@H](C(=O)O)CSC[C@@H]1C=O,3.8

**C15H22BrClN2O4S (±0.3 kcal/mol)**

isomer,relative enthalpy (kcal/mol)
N#C[C@@]1(C[N+](=O)[O-])CC[C@]2(CCO)CC[C@@H](S)[C@@H](Br)[C@]2(CO)[C@@H]1Cl,0.0
N#C[C@@]1(C[N+](=O)[O-])CC[C@@]2(CCO)CC[C@@H](S)[C@@H](Br)[C@@]2(CO)[C@H]1Cl,2.9
N#C[C@@]1(C[N+](=O)[O-])CC[C@@]2(CCO)CC[C@@H](S)[C@@H](Br)[C@]2(CO)[C@H]1Cl,4.6
N#C[C@@]1(C[N+](=O)[O-])CC[C@]2(CCO)CC[C@@H](S)[C@@H](Br)[C@@]2(CO)[C@H]1Cl,13.2

**C13H23N5O2 (±0.9 kcal/mol)**

isomer,relative enthalpy (kcal/mol)
Nc1cc([C@@H](CO)[C@@H](CO)N[C@H]2CCCNC2)ncn1,0.0
CC(=O)N[C@@](C)(CC(C)(C)C)N(C)C(=O)n1ccnn1,9.4
CCO/C(=C(/NC)c1cn[nH]n1)[C@@H]1CC[C@@H](CN)OC1,48.9

**C5H7N3O2 (±0.5 kcal/mol)**

isomer,relative enthalpy (kcal/mol)
CC(=O)n1nc(C)nc1O,0.0
COc1nncnc1CO,46.5

**C5H6BrNO2 (±0.19 kcal/mol)**

isomer,relative enthalpy (kcal/mol)
CC(=O)[C@@H]1NC(=O)[C@H]1Br,0.0
CC(=O)[C@@H]1NC(=O)[C@@H]1Br,0.4

**C5H6F3NO2 (±0.2 kcal/mol)**

isomer,relative enthalpy (kcal/mol)
OC/N=C/C=C/OC(F)(F)F,0.0
OC/N=C/C=C\OC(F)(F)F,0.5
OC/N=C\C=C\OC(F)(F)F,2.7
OC/N=C\C=C/OC(F)(F)F,3.3

**C6H10F3NO4S2 (±0.3 kcal/mol)**

isomer,relative enthalpy (kcal/mol)
NS(=O)(=O)[C@@H]1CSCCO[C@H]1OC(F)(F)F,0.0
NS(=O)(=O)[C@@H]1CSCCO[C@@H]1OC(F)(F)F,1.9

**C12H12FN3O6S (±0.3 kcal/mol)**

isomer,relative enthalpy (kcal/mol)
CS(=O)(=O)c1ocnc1OC[C@@]1(F)C[C@@H](C(=O)c2ccon2)N1,0.0
CS(=O)(=O)c1ocnc1OC[C@@]1(F)C[C@H](C(=O)c2ccon2)N1,6.1